Electron affinities of radicals, computed (gas phase, 298.15 K, ±2 kJ/mol)

radical	anion	electron affinity (kJ/mol)
COP(=O)(OC)O[CH]S(C)(=O)=O	COP(=O)(OC)O[CH-]S(C)(=O)=O	218.6
[CH2]C(=O)OCOP(=O)(OC)OC	[CH2-]C(=O)OCOP(=O)(OC)OC	232.7
COP(=O)(OC)OCC[O]	COP(=O)(OC)OCC[O-]	246.0
[CH2]S(=O)(=O)COP(=O)(OC)OC	[CH2-]S(=O)(=O)COP(=O)(OC)OC	252.9